Geometry and vibrations, calculated (gas phase, Å, at the energy minimum)

**CN(c1nc(NN)c[nH]1)c1cc(Cl)ccc1[N+](=O)[O-], C10H11ClN6O2**

Frequencies (harmonic, cm-1): 33, 44, 62, 84, 87, 105, 112, 160, 183, 206, 217, 250, 267, 283, 306, 314, 351, 368, 386, 419, 454, 462, 493, 516, 554, 610, 613, 635, 651, 675, 707, 727, 738, 758, 770, 834, 835, 857, 866, 928, 966, 968, 1014, 1032, 1094, 1105, 1134, 1148, 1152, 1164, 1178, 1200, 1269, 1298, 1312, 1328, 1339, 1351, 1392, 1394, 1444, 1468, 1485, 1502, 1518, 1521, 1528, 1576, 1592, 1617, 1628, 1654, 1700, 3015, 3111, 3155, 3218, 3232, 3241, 3286, 3444, 3564, 3584, 3672
Zero-point energy: 140.8 kcal/mol
Entropy at 298.15 K (vibrations below 60 cm^-1 counted as 60): 557.2 J/(mol K)
Rotational constants (GHz): 0.627, 0.224, 0.201

30
CN(c1nc(NN)c[nH]1)c1cc(Cl)ccc1[N+](=O)[O-] C10H11ClN6O2
C -0.9506 0.3334 0.9326
C 2.5083 -0.7817 -1.2958
H -3.4007 -1.1767 2.3787
H 3.9724 0.0466 -2.6421
H -1.7219 -2.6863 -1.2187
N 0.2142 1.1074 0.9625
H -2.4127 -1.7202 -2.3219
C 0.0256 2.5044 1.3352
H 0.9614 2.9167 1.7048
C 2.9012 1.5442 -1.5345
C 1.5510 -0.5117 -0.3330
Cl 3.7439 2.8609 -2.2706
H -0.7096 2.5475 2.1325
O 0.7932 -1.6351 1.5266
H -1.3308 0.2182 2.9853
N -1.6606 0.0677 2.0497
C 1.2037 0.8037 0.0307
O 0.7274 -2.6569 -0.3832
H 2.7064 -1.8134 -1.5439
N -2.6200 -2.3824 -1.5872
C 3.2097 0.2457 -1.9064
C -2.6809 -0.7996 1.6773
H 1.6911 2.8622 -0.3920
N -3.3263 -1.6607 -0.5805
H -3.9565 -2.2925 -0.1132
N -1.4542 -0.2372 -0.1333
C 1.9149 1.8298 -0.6023
N 0.9674 -1.6833 0.3168
H -0.3367 3.1095 0.4993
C -2.5304 -0.9602 0.3266

**CN(c1nc2c(o1)CCC2)[C@H]1CCC[C@H]2OCCCC[C@@H]2C1, C18H28N2O2**

Frequencies (harmonic, cm-1): 21, 33, 41, 82, 89, 104, 124, 132, 144, 171, 189, 207, 232, 248, 256, 280, 284, 302, 322, 329, 351, 361, 378, 421, 437, 478, 499, 518, 531, 569, 595, 618, 637, 701, 724, 746, 767, 790, 821, 827, 840, 853, 867, 884, 898, 913, 922, 932, 938, 956, 966, 999, 1000, 1007, 1028, 1050, 1063, 1066, 1087, 1100, 1105, 1118, 1124, 1135, 1151, 1157, 1162, 1165, 1173, 1195, 1215, 1222, 1238, 1243, 1250, 1259, 1268, 1270, 1286, 1290, 1313, 1315, 1318, 1328, 1334, 1348, 1363, 1375, 1378, 1385, 1391, 1393, 1396, 1398, 1401, 1410, 1416, 1419, 1423, 1448, 1457, 1476, 1483, 1490, 1490, 1491, 1494, 1495, 1497, 1504, 1509, 1512, 1517, 1524, 1630, 1727, 2995, 3011, 3017, 3017, 3020, 3023, 3024, 3027, 3028, 3030, 3034, 3035, 3042, 3064, 3066, 3069, 3069, 3072, 3076, 3080, 3081, 3083, 3086, 3089, 3094, 3115, 3124, 3160
Zero-point energy: 280.5 kcal/mol
Entropy at 298.15 K (vibrations below 60 cm^-1 counted as 60): 605.1 J/(mol K)
Rotational constants (GHz): 0.513, 0.139, 0.128

50
CN(c1nc2c(o1)CCC2)[C@H]1CCC[C@H]2OCCCC[C@@H]2C1 C18H28N2O2
H -0.4539 -4.9428 -0.3190
O -0.4595 -2.3123 1.2187
C -0.9033 3.1067 -3.3764
H -3.0337 1.1397 0.6900
H 0.4615 2.6496 -0.6507
C -2.3957 2.0267 0.7370
H -1.6446 3.4620 -4.0929
H -1.6346 3.4953 -0.6252
C -0.0035 -3.6071 1.3351
H -1.5334 1.5319 2.6295
H -1.2691 -0.2362 0.7488
C 0.7171 -5.8034 1.3471
C 0.2781 1.6468 -1.0538
C -2.0913 2.5033 -0.6801
C 0.3230 -1.6457 2.1235
C 0.9596 -3.6442 2.2546
H 0.7622 -0.3454 -0.4102
H 2.0457 0.4058 2.6630
C 1.4311 -5.0355 2.5067
C 0.4461 2.9559 -4.0484
H 0.6822 3.8801 -4.5819
H -0.4914 2.5385 1.6329
H -0.8492 3.8423 -2.5688
C 1.2919 1.4135 -2.1810
H -3.0332 2.6140 -1.2200
H 1.1110 -5.3925 3.4874
H 1.7547 3.4911 -2.4308
C 1.5640 2.6241 -3.0718
H 0.3371 -6.7680 1.6764
H 0.7042 1.3814 3.3074
C -1.1864 1.6944 1.6080
H 1.4395 -5.9896 0.5547
C 1.0525 0.3700 3.1187
H 2.2353 1.1212 -1.7128
H -1.4115 -5.2143 1.1345
C -0.4909 0.4167 1.1407
N 0.0796 -0.3136 2.2830
H -1.5451 0.5572 -1.4226
C -1.1920 1.5884 -1.5145
H 1.5047 0.9261 0.5380
N 1.1925 -2.3700 2.7710
H -2.9844 2.8016 1.2310
H 0.9670 0.5640 -2.7876
H 2.5128 -5.1513 2.4541
H 0.3584 2.1640 -4.7954
O -1.3705 1.8530 -2.9007
C -0.4289 -4.9075 0.7696
C 0.5712 0.6262 0.0556
H 2.4835 2.4499 -3.6336
H 1.1398 -0.1619 4.0613

**CN(c1nc2c(o1)CCC2)[C@H]1CCC[C@@H]2OCCCC[C@@H]2C1, C18H28N2O2**

Frequencies (harmonic, cm-1): 26, 38, 46, 86, 103, 110, 120, 139, 160, 179, 195, 201, 236, 240, 254, 276, 278, 306, 324, 336, 364, 371, 401, 409, 445, 480, 518, 551, 585, 596, 624, 636, 652, 682, 725, 746, 758, 788, 812, 827, 837, 841, 862, 878, 902, 915, 916, 927, 945, 958, 969, 979, 998, 1006, 1022, 1039, 1056, 1059, 1068, 1095, 1102, 1113, 1124, 1140, 1156, 1159, 1168, 1175, 1177, 1194, 1214, 1216, 1223, 1226, 1243, 1249, 1268, 1275, 1280, 1289, 1300, 1305, 1316, 1321, 1343, 1355, 1368, 1371, 1375, 1381, 1384, 1391, 1395, 1398, 1400, 1410, 1418, 1420, 1426, 1440, 1455, 1477, 1487, 1490, 1492, 1495, 1500, 1502, 1502, 1505, 1508, 1516, 1518, 1522, 1630, 1720, 2993, 2996, 3007, 3010, 3022, 3027, 3027, 3034, 3034, 3035, 3037, 3038, 3045, 3057, 3067, 3069, 3070, 3075, 3080, 3081, 3085, 3087, 3091, 3092, 3106, 3113, 3123, 3163
Zero-point energy: 280.8 kcal/mol
Entropy at 298.15 K (vibrations below 60 cm^-1 counted as 60): 599.1 J/(mol K)
Rotational constants (GHz): 0.810, 0.121, 0.115

50
CN(c1nc2c(o1)CCC2)[C@H]1CCC[C@@H]2OCCCC[C@@H]2C1 C18H28N2O2
H 1.1860 0.8469 3.3261
H -5.9938 0.8063 -4.4163
C 2.4111 -0.8899 3.6594
H 2.3647 -0.6565 4.7241
C -0.8857 2.0437 0.7075
H 3.9304 -0.0572 1.0858
C 3.0364 -0.3904 -0.8070
C 3.8724 -2.2822 2.0763
C -0.2815 -0.2487 -0.1332
H 2.8938 1.0939 3.0227
H -0.1764 -0.3782 1.9907
H 4.1727 -2.0420 4.1632
C 2.0719 0.3847 2.8829
H 4.9009 -2.3045 1.6975
C 1.8164 0.2026 1.3836
H -5.8416 2.5606 -2.2434
O 2.9848 -1.8892 1.0459
C -3.7672 0.1646 -2.1850
C -4.5888 -0.4440 -3.2571
H -6.5340 0.3876 -2.7976
H -4.6873 2.6550 -3.5675
H -5.0388 -1.4032 -3.0045
H 4.4955 -0.5822 3.2627
H 0.9500 1.1243 -1.2559
H 0.7255 -1.6185 1.1630
C 1.7782 -0.8428 -1.5422
H 2.0149 -0.8931 -2.6057
H 3.2389 0.6531 -1.0669
N -1.2983 0.7895 0.1046
C -5.6663 0.6803 -3.3865
H -1.7727 2.6301 0.9236
H -0.3566 1.8366 1.6337
N -3.0397 1.9542 -1.0480
H 1.5161 -1.8593 -1.2377
C -3.9898 1.4554 -1.9362
H 1.7514 1.2034 0.9464
C 3.8064 -1.4262 3.3393
C -5.0845 1.9994 -2.7894
C 3.0038 -0.5062 0.7094
H -4.0229 -0.5745 -4.1832
H 1.6601 -1.6618 3.4749
H 3.8902 -0.9768 -1.1514
C 0.4995 -0.5534 1.1509
H -0.2414 2.6357 0.0498
H -0.8424 -1.1495 -0.3777
C -2.3106 0.9008 -0.7999
O -2.6607 -0.2409 -1.4721
H -0.0586 0.0723 -2.2235
H 3.5805 -3.3061 2.3080
C 0.5873 0.0964 -1.3441

**CN(c1nc2c(s1)[C@H](Br)CN2)c1ccncc1C(N)=O, C12H12BrN5OS**

Frequencies (harmonic, cm-1): 20, 32, 52, 63, 79, 100, 113, 132, 153, 169, 204, 217, 244, 263, 295, 318, 327, 358, 368, 404, 446, 460, 468, 517, 555, 561, 574, 582, 600, 621, 632, 654, 720, 729, 743, 759, 781, 810, 838, 855, 873, 916, 958, 1000, 1026, 1059, 1061, 1066, 1115, 1133, 1142, 1147, 1167, 1184, 1209, 1220, 1242, 1256, 1267, 1292, 1313, 1348, 1371, 1377, 1396, 1436, 1450, 1485, 1495, 1505, 1520, 1533, 1556, 1587, 1610, 1630, 1637, 1755, 3016, 3029, 3109, 3140, 3148, 3163, 3174, 3179, 3206, 3576, 3582, 3704
Zero-point energy: 150.4 kcal/mol
Entropy at 298.15 K (vibrations below 60 cm^-1 counted as 60): 581.8 J/(mol K)
Rotational constants (GHz): 0.562, 0.148, 0.142

32
CN(c1nc2c(s1)[C@H](Br)CN2)c1ccncc1C(N)=O C12H12BrN5OS
H 1.0658 2.2901 -4.4510
C -2.0437 -0.1870 0.4896
N 0.6354 -0.1832 1.6586
H 1.3413 -2.5289 2.6631
C 1.4658 2.9622 -2.3965
C 0.6337 0.5764 2.9023
H 0.6080 -0.1242 3.7317
N 0.6910 -0.0915 -0.6918
H -2.2906 -1.0295 -1.3456
C 1.5287 1.9313 -3.5372
O -2.0745 0.8408 1.1413
H 1.1016 -0.1354 -3.4247
S 1.2939 2.1702 0.4830
C -2.0747 -2.6421 1.0303
H 1.5493 1.1619 2.9707
C 0.8222 0.4831 0.4839
C 0.3604 -2.5292 2.2096
H -2.9504 0.5374 -1.1512
C -1.3979 -1.4257 1.0256
C 0.9998 0.8340 -1.6343
C 1.4100 2.0721 -1.2353
C -0.4100 -3.6862 2.1713
H 2.5861 1.7116 -3.7161
H -3.0579 -2.7055 0.5807
H 2.2439 3.7127 -2.4425
N -2.6400 -0.3202 -0.7259
N -1.6075 -3.7607 1.5903
C -0.1380 -1.3756 1.6259
Br -0.2106 4.0649 -2.5654
H -0.2380 1.2321 2.9514
N 0.8352 0.7439 -3.0083
H -0.0382 -4.5997 2.6165